Enthalpies of isomers, calculated (gas phase, 298.15 K)

C11H15N5O2 (±0.3 kcal/mol)

| isomer | enthalpy above the lowest of these (kcal/mol) |
| --- | --- |
| CC(=O)[C@@H](c1nnncc1/C=N\O)[C@@H]1CCNC1 | 2.2 |
| CC(=O)[C@@H](c1nnncc1/C=N\O)[C@H]1CCNC1 | 1.9 |
| CC(=O)[C@@H](c1nnncc1/C=N/O)[C@H]1CCNC1 | 0.5 |
| CC(=O)[C@@H](c1nnncc1/C=N/O)[C@@H]1CCNC1 | 0.0 |

C14H17NO4 (±0.8 kcal/mol)

| isomer | enthalpy above the lowest of these (kcal/mol) |
| --- | --- |
| O=C(O)[C@@H]1COCC[C@H]1/C(=C/c1ccccc1)NO | 61.9 |
| C#C[C@@H]1CC[C@@]2(C(=O)OC)C[C@@]2(C(N)=O)[C@H]1C(C)=O | 59.3 |
| NC(=O)c1ccc(OC(=O)[C@@H]2CCCOCC2)cc1 | 19.1 |
| O=C(O)c1ccn(C(=O)O[C@@]23CCCC[C@@H]2CC3)c1 | 15.5 |
| CC(=O)N1CCC[C@@H]1OCc1ccccc1C(=O)O | 7.5 |
| CC(=O)CC(C)(C)OC(=O)c1ccccc1C(N)=O | 0.0 |

C10H13N (±0.2 kcal/mol)

| isomer | enthalpy above the lowest of these (kcal/mol) |
| --- | --- |
| C[N@@]1C[C@H]1Cc1ccccc1 | 3.9 |
| C[N@@]1C[C@@H]1Cc1ccccc1 | 0.0 |